## Isomers (computed, gas phase, 298.15 K)

### C5H10O4S (±0.8 kJ/mol)

{"isomer": "CS[C@@H](O)[C@@H](O)CC(=O)O", "relative_enthalpy_kj_per_mol": 0.0}
{"isomer": "CS[C@@H](O)[C@H](O)CC(=O)O", "relative_enthalpy_kj_per_mol": 3.3}

### C5H8F2O (±0.8 kJ/mol)

{"isomer": "CO/C=C(\\C)C(F)F", "relative_enthalpy_kj_per_mol": 0.0}
{"isomer": "CO/C=C(/C)C(F)F", "relative_enthalpy_kj_per_mol": 5.5}

### C19H22N2O3 (±4 kJ/mol)

{"isomer": "O=C(Nc1cccc2ccncc12)[C@@]12CCCCO[C@H]1OCCC2", "relative_enthalpy_kj_per_mol": 0.0}
{"isomer": "O=C(O[C@@]12CCCCCC[C@H]1COC2)c1ccnc2ccncc12", "relative_enthalpy_kj_per_mol": 52.2}
{"isomer": "CO[C@@]12CC[C@@H]1NC[C@@H]2C(=O)c1nccc2ccc(CCO)cc12", "relative_enthalpy_kj_per_mol": 150.3}

### C10H14N2OS (±1 kJ/mol)

{"isomer": "C[C@@H]1CSC[C@H](Oc2cncnc2)C1", "relative_enthalpy_kj_per_mol": 0.0}
{"isomer": "C[C@@H]1CSC[C@@H](Oc2cncnc2)C1", "relative_enthalpy_kj_per_mol": 5.8}

### C10H20N4O6S (±1.3 kJ/mol)

{"isomer": "CO[C@@H](CO)[C@@H]1[C@H](N)N[C@]2(C)O[C@@](OC)([N+](=O)[O-])N[C@]12S", "relative_enthalpy_kj_per_mol": 0.0}
{"isomer": "CO[C@@H](CO)[C@@H]1[C@H](N)N[C@@]2(C)O[C@@](OC)([N+](=O)[O-])N[C@@]12S", "relative_enthalpy_kj_per_mol": 1.1}
{"isomer": "CO[C@@H](CO)[C@H]1[C@@H](N)N[C@@]2(C)O[C@@](OC)([N+](=O)[O-])N[C@@]12S", "relative_enthalpy_kj_per_mol": 5.0}
{"isomer": "CO[C@@H](CO)[C@@H]1[C@@H](N)N[C@@]2(C)O[C@](OC)([N+](=O)[O-])N[C@]12S", "relative_enthalpy_kj_per_mol": 124.1}

### C9H18N2O2 (±1 kJ/mol)

{"isomer": "CC(=O)N[C@@H]1CC[C@@H](CO)C[C@@H]1N", "relative_enthalpy_kj_per_mol": 0.0}
{"isomer": "CC(=O)N[C@@H]1CC[C@@H](CO)C[C@H]1N", "relative_enthalpy_kj_per_mol": 4.6}
{"isomer": "CC(=O)N[C@@H]1CC[C@H](CO)C[C@@H]1N", "relative_enthalpy_kj_per_mol": 5.3}
{"isomer": "CC(=O)N[C@@H]1CC[C@H](CO)C[C@H]1N", "relative_enthalpy_kj_per_mol": 10.2}

### C15H19NO2 (±1.2 kJ/mol)

{"isomer": "C=C[C@@H](C[C@H](C=C)c1ccc(N)cc1)C(=O)OC", "relative_enthalpy_kj_per_mol": 0.0}
{"isomer": "C=C[C@H](C[C@H](C=C)C(=O)OC)c1ccc(N)cc1", "relative_enthalpy_kj_per_mol": 0.5}

### C7H11NO (±1.7 kJ/mol)

{"isomer": "CCc1ccc(CO)[nH]1", "relative_enthalpy_kj_per_mol": 0.0}
{"isomer": "C=C/C=C(\\CC)C(N)=O", "relative_enthalpy_kj_per_mol": 9.6}
{"isomer": "CCc1ccc(CN)o1", "relative_enthalpy_kj_per_mol": 30.0}
{"isomer": "COCc1ccc(C)[nH]1", "relative_enthalpy_kj_per_mol": 38.2}
{"isomer": "Cc1ccc(N(C)C)o1", "relative_enthalpy_kj_per_mol": 63.2}
{"isomer": "C=C/C=C/C(=O)N(C)C", "relative_enthalpy_kj_per_mol": 69.6}